## Calculated conformers (isolated molecules, atoms numbered as in the SMILES, hydrogens last, ±0.4 kJ/mol)

### O=C(CBr)[C@H](O)CCl

conformer: shape | energy above the lowest (kJ/mol)
- 1: O1-C2-C3-Br4 -132°; O1-C2-C5-O6 -3°; C2-C5-O6-H12 -2°; C2-C5-C7-Cl8 52°; hydrogen bond O6-H···O1 2.01 Å | 0.00
- 2: O1-C2-C3-Br4 112°; O1-C2-C5-O6 144°; C2-C5-O6-H12 179°; C2-C5-C7-Cl8 -179° | 5.41
- 3: O1-C2-C3-Br4 -102°; O1-C2-C5-O6 171°; C2-C5-O6-H12 -74°; C2-C5-C7-Cl8 72° | 5.47
- 4: O1-C2-C3-Br4 -102°; O1-C2-C5-O6 -168°; C2-C5-O6-H12 -172°; C2-C5-C7-Cl8 -177° | 5.59
- 5: O1-C2-C3-Br4 104°; O1-C2-C5-O6 -175°; C2-C5-O6-H12 63°; C2-C5-C7-Cl8 59° | 7.86

14
O=C(CBr)[C@H](O)CCl conformer 1, 0.00 kJ/mol
O 1.5471 -1.4304 0.0769
C 0.5640 -0.7949 -0.2256
C -0.6984 -1.5055 -0.6455
Br -1.4530 -0.7662 -2.2734
C 0.5890 0.7241 -0.1269
O 1.8079 1.1489 0.4015
C -0.5760 1.2512 0.6941
Cl -0.6731 0.4482 2.2839
H -0.4778 -2.5497 -0.8300
H -1.4568 -1.4027 0.1267
H 0.4625 1.1240 -1.1397
H 2.3163 0.3503 0.5952
H -0.4284 2.3103 0.8772
H -1.5232 1.0923 0.1856

14
O=C(CBr)[C@H](O)CCl conformer 2, 5.41 kJ/mol
O 0.8575 -1.7272 -0.5052
C 0.7188 -0.6952 0.1082
C 1.5412 -0.3940 1.3352
Br 2.7416 1.0775 0.9216
C -0.2833 0.3630 -0.3384
O -0.8219 0.9419 0.8296
C -1.3442 -0.2656 -1.2157
Cl -2.4821 1.0031 -1.7517
H 0.9253 -0.0604 2.1620
H 2.1526 -1.2516 1.5867
H 0.2682 1.1092 -0.9218
H -1.4476 1.6184 0.5544
H -0.9073 -0.7154 -2.0996
H -1.9189 -1.0038 -0.6654

14
O=C(CBr)[C@H](O)CCl conformer 3, 5.47 kJ/mol
O 0.9526 -1.7347 -0.2565
C 0.4276 -0.8252 0.3401
C -0.2668 -1.0460 1.6617
Br -2.1846 -1.0886 1.3465
C 0.5253 0.6103 -0.1881
O -0.2962 1.5186 0.4955
C 0.3558 0.6582 -1.6938
Cl -1.3426 0.3339 -2.1361
H -0.0936 -0.2340 2.3587
H 0.0085 -2.0126 2.0648
H 1.5542 0.9175 0.0252
H -1.2061 1.3570 0.2202
H 0.5983 1.6464 -2.0694
H 0.9677 -0.1009 -2.1689

14
O=C(CBr)[C@H](O)CCl conformer 4, 5.59 kJ/mol
O -2.1215 0.2474 0.1362
C -1.0578 -0.3257 0.1198
C -0.8049 -1.5474 0.9646
Br 0.2512 -0.9908 2.4998
C 0.0675 0.1995 -0.7651
O 1.0958 -0.7577 -0.8243
C 0.5429 1.5316 -0.2108
Cl 1.8024 2.2024 -1.2857
H -0.2178 -2.2969 0.4485
H -1.7435 -1.9302 1.3457
H -0.3739 0.3710 -1.7517
H 1.8442 -0.3525 -1.2736
H 0.9920 1.4074 0.7699
H -0.2767 2.2418 -0.1733

### O=C(CBr)[C@H](O)c1ccc(Cl)cc1

- 1: O1-C2-C3-Br4 -116°; O1-C2-C5-O6 1°; C2-C5-O6-H17 3°; C2-C5-C7-C8 -95°; hydrogen bond O6-H···O1 1.98 Å | 0.00
- 2: O1-C2-C3-Br4 84°; O1-C2-C5-O6 -3°; C2-C5-O6-H17 5°; C2-C5-C7-C8 81°; hydrogen bond O6-H···O1 1.99 Å | 6.39
- 3: O1-C2-C3-Br4 -15°; O1-C2-C5-O6 -3°; C2-C5-O6-H17 7°; C2-C5-C7-C8 -102°; hydrogen bond O6-H···O1 1.99 Å | 7.08

### O=C(CBr)[C@H](O)c1cccs1

- 1: O1-C2-C3-Br4 -119°; O1-C2-C5-O6 -3°; C2-C5-O6-H15 6°; C2-C5-C7-C8 -97°; hydrogen bond O6-H···O1 1.99 Å | 0.00
- 2: O1-C2-C3-Br4 -119°; O1-C2-C5-O6 1°; C2-C5-O6-H15 1°; C2-C5-C7-C8 76°; hydrogen bond O6-H···O1 1.98 Å | 3.47
- 3: O1-C2-C3-Br4 83°; O1-C2-C5-O6 -3°; C2-C5-O6-H15 4°; C2-C5-C7-C8 82°; hydrogen bond O6-H···O1 1.98 Å | 9.23
- 4: O1-C2-C3-Br4 -14°; O1-C2-C5-O6 -4°; C2-C5-O6-H15 7°; C2-C5-C7-C8 77°; hydrogen bond O6-H···O1 1.98 Å | 9.36
- 5: O1-C2-C3-Br4 96°; O1-C2-C5-O6 -158°; C2-C5-O6-H15 55°; C2-C5-C7-C8 -76° | 13.76

18
O=C(CBr)[C@H](O)c1cccs1 conformer 1, 0.00 kJ/mol
O -0.0957 1.4618 2.5673
C 0.2435 0.6220 1.7650
C 0.0797 -0.8456 2.0647
Br 1.8124 -1.7229 2.0648
C 0.8187 1.0536 0.4125
O 0.7815 2.4501 0.3230
C 0.0592 0.4078 -0.7071
C 0.3895 -0.7226 -1.4020
C -0.6163 -1.1058 -2.3315
C -1.6846 -0.2555 -2.3148
S -1.4763 1.0136 -1.1847
H -0.3470 -0.9698 3.0522
H -0.5128 -1.3406 1.3015
H 1.8499 0.6877 0.3683
H 0.4909 2.7664 1.1900
H 1.3165 -1.2555 -1.2487
H -0.5421 -1.9574 -2.9895
H -2.5670 -0.2873 -2.9310

18
O=C(CBr)[C@H](O)c1cccs1 conformer 2, 3.47 kJ/mol
O 2.2290 -0.7787 1.5143
C 1.4320 -0.9559 0.6210
C 0.5435 -2.1728 0.6084
Br 0.8829 -3.2276 -0.9856
C 1.2893 0.0921 -0.4856
O 2.2000 1.1293 -0.2559
C -0.1280 0.5979 -0.4978
C -0.6964 1.4787 0.3809
C -2.0727 1.7064 0.1109
C -2.5196 0.9898 -0.9630
S -1.2703 0.0474 -1.6558
H -0.5065 -1.8977 0.5756
H 0.7694 -2.7956 1.4651
H 1.5054 -0.3992 -1.4390
H 2.6884 0.8820 0.5418
H -0.1390 1.9562 1.1723
H -2.6997 2.3727 0.6823
H -3.5077 0.9749 -1.3901

18
O=C(CBr)[C@H](O)c1cccs1 conformer 3, 9.23 kJ/mol
O 2.0050 1.1413 1.7118
C 1.5067 0.2192 1.1084
C 1.0922 -1.0508 1.8077
Br -0.6636 -0.7960 2.5891
C 1.3254 0.3161 -0.4078
O 1.7528 1.5719 -0.8448
C -0.1052 0.0648 -0.7942
C -1.1350 0.9619 -0.7753
C -2.3765 0.3726 -1.1363
C -2.2628 -0.9584 -1.4197
S -0.6453 -1.4949 -1.2672
H 1.7730 -1.2562 2.6261
H 1.0089 -1.8954 1.1317
H 1.9538 -0.4760 -0.8398
H 2.1128 2.0143 -0.0627
H -0.9981 2.0010 -0.5196
H -3.3098 0.9111 -1.1869
H -3.0342 -1.6464 -1.7206

18
O=C(CBr)[C@H](O)c1cccs1 conformer 4, 9.36 kJ/mol
O -0.5451 -0.1593 2.7919
C -0.4425 0.4260 1.7428
C 0.4913 1.5861 1.5015
Br 1.1899 2.3331 3.1272
C -1.2925 -0.0179 0.5440
O -2.0213 -1.1576 0.8935
C -0.4204 -0.2786 -0.6516
C 0.3630 -1.3755 -0.8802
C 1.1084 -1.2708 -2.0859
C 0.8776 -0.0963 -2.7441
S -0.2568 0.8771 -1.9111
H 1.3325 1.2454 0.9022
H -0.0154 2.3775 0.9551
H -1.9687 0.8178 0.3173
H -1.8636 -1.2903 1.8395
H 0.3843 -2.2262 -0.2166
H 1.7793 -2.0325 -2.4507
H 1.2999 0.2419 -3.6746

### O=C(CC(F)(F)F)[C@H](O)[C@H]1CO1

- 1: O1-C2-C3-C4 -94°; C2-C3-C4-F5 178°; O1-C2-C8-O9 6°; C2-C8-O9-H16 -4°; C2-C8-C10-C11 -146°; hydrogen bond O9-H···O1 2.01 Å | 0.00
- 2: O1-C2-C3-C4 2°; C2-C3-C4-F5 60°; O1-C2-C8-O9 4°; C2-C8-O9-H16 -2°; C2-C8-C10-C11 -146°; hydrogen bond O9-H···O1 1.99 Å | 0.97
- 3: O1-C2-C3-C4 -2°; C2-C3-C4-F5 -180°; O1-C2-C8-O9 -171°; C2-C8-O9-H16 -161°; C2-C8-C10-C11 89°; hydrogen bond O9-H···O12 2.18 Å | 4.37
- 4: O1-C2-C3-C4 -82°; C2-C3-C4-F5 -179°; O1-C2-C8-O9 -177°; C2-C8-O9-H16 -165°; C2-C8-C10-C11 93°; hydrogen bond O9-H···O12 2.20 Å | 5.74

19
O=C(CC(F)(F)F)[C@H](O)[C@H]1CO1 conformer 1, 0.00 kJ/mol
O -2.3075 -0.6133 0.0229
C -1.1470 -0.3108 0.1835
C -0.4281 -0.5896 1.4869
C -0.4652 0.6026 2.4126
F 0.1351 0.3177 3.5696
F -1.7149 0.9802 2.6872
F 0.1626 1.6629 1.8863
C -0.3769 0.3403 -0.9546
O -1.2368 0.6172 -2.0209
C 0.7272 -0.5800 -1.4270
C 1.9898 -0.0209 -1.8939
O 1.8900 -0.6321 -0.6000
H -0.9325 -1.4099 1.9909
H 0.6182 -0.8311 1.3101
H 0.0857 1.2575 -0.5767
H -2.1008 0.2626 -1.7689
H 0.3968 -1.5356 -1.8202
H 2.5862 -0.5711 -2.6079
H 2.1179 1.0534 -1.8799

19
O=C(CC(F)(F)F)[C@H](O)[C@H]1CO1 conformer 2, 0.97 kJ/mol
O -0.2832 1.0139 1.9121
C -0.3051 0.5883 0.7810
C 0.0989 1.3965 -0.4280
C 0.5914 2.7834 -0.1066
F 1.6643 2.7642 0.6839
F -0.3438 3.5276 0.4831
F 0.9425 3.4112 -1.2381
C -0.7620 -0.8455 0.5318
O -1.1758 -1.4277 1.7315
C 0.3588 -1.6606 -0.0688
C 0.0686 -2.7080 -1.0396
O 0.5990 -1.4430 -1.4600
H 0.8740 0.8669 -0.9813
H -0.7544 1.4830 -1.1011
H -1.5845 -0.8182 -0.1927
H -1.0293 -0.7596 2.4168
H 1.2496 -1.7462 0.5446
H 0.7507 -3.5401 -1.1431
H -0.9599 -2.8860 -1.3254

19
O=C(CC(F)(F)F)[C@H](O)[C@H]1CO1 conformer 3, 4.37 kJ/mol
O -1.8557 0.3139 -0.8151
C -0.9047 -0.2524 -0.3359
C -0.8352 -0.7263 1.0981
C -2.0542 -0.3915 1.9146
F -1.8960 -0.8415 3.1695
F -2.2616 0.9238 1.9942
F -3.1597 -0.9561 1.4315
C 0.3338 -0.4930 -1.1852
O 1.2358 -1.3299 -0.5072
C 0.9627 0.8491 -1.5036
C 1.9482 1.4468 -0.6085
O 2.3521 0.7674 -1.8119
H 0.0393 -0.2904 1.5800
H -0.6838 -1.8049 1.1125
H -0.0053 -0.9466 -2.1216
H 2.0912 -1.2079 -0.9358
H 0.3789 1.4886 -2.1531
H 2.2180 0.9336 0.3048
H 2.0962 2.5172 -0.6274

19
O=C(CC(F)(F)F)[C@H](O)[C@H]1CO1 conformer 4, 5.74 kJ/mol
O -2.1816 0.0393 0.6392
C -1.1209 0.5415 0.3547
C -0.9569 1.3935 -0.8933
C -0.7520 0.5507 -2.1269
F -0.5833 1.3243 -3.2031
F -1.7888 -0.2517 -2.3674
F 0.3343 -0.2287 -2.0235
C 0.0702 0.3362 1.2785
O 1.1879 1.0496 0.8169
C 0.3679 -1.1443 1.4041
C 1.3391 -1.7947 0.5328
O 1.6861 -1.4120 1.8789
H -1.8754 1.9569 -1.0379
H -0.1052 2.0608 -0.8049
H -0.2464 0.6977 2.2638
H 1.9473 0.6920 1.2923
H -0.4191 -1.7318 1.8589
H 1.2696 -2.8618 0.3756
H 1.8270 -1.2173 -0.2387